Effects of one substituent, calculated (isolated molecules, 298.15 K, ±2 kJ/mol):

Bond dissociation enthalpy:

substituent: molecule; product; bond dissociation enthalpy (kJ/mol)
hydroxy: O=C(OCO)C(O)[N+](=O)[O-]; O=[C]OCO + O=[N+]([O-])[CH]O; 319.8
carbamoyl: NC(=O)COC(=O)C(O)[N+](=O)[O-]; NC(=O)CO[C]=O + O=[N+]([O-])[CH]O; 324.9
cyano: N#CCOC(=O)C(O)[N+](=O)[O-]; N#CCO[C]=O + O=[N+]([O-])[CH]O; 318.7
aminomethyl: NCCOC(=O)C(O)[N+](=O)[O-]; NCCO[C]=O + O=[N+]([O-])[CH]O; 321.1
bromo: O=C(OCBr)C(O)[N+](=O)[O-]; O=[C]OCBr + O=[N+]([O-])[CH]O; 317.3
amino: NCOC(=O)C(O)[N+](=O)[O-]; NCO[C]=O + O=[N+]([O-])[CH]O; 317.5
ethynyl: C#CCOC(=O)C(O)[N+](=O)[O-]; C#CCO[C]=O + O=[N+]([O-])[CH]O; 319.0
phenyl: O=C(OCc1ccccc1)C(O)[N+](=O)[O-]; O=[C]OCc1ccccc1 + O=[N+]([O-])[CH]O; 321.3
tert-butyl: CC(C)(C)COC(=O)C(O)[N+](=O)[O-]; CC(C)(C)CO[C]=O + O=[N+]([O-])[CH]O; 323.5
dimethylamino: CN(C)COC(=O)C(O)[N+](=O)[O-]; CN(C)CO[C]=O + O=[N+]([O-])[CH]O; 316.5
hydroxymethyl: O=C(OCCO)C(O)[N+](=O)[O-]; O=[C]OCCO + O=[N+]([O-])[CH]O; 317.7
benzyl: O=C(OCCc1ccccc1)C(O)[N+](=O)[O-]; O=[C]OCCc1ccccc1 + O=[N+]([O-])[CH]O; 327.3

substituent: molecule; product; bond dissociation enthalpy (kJ/mol)
chloro: NCSCCl; NC[S] + [CH2]Cl; 299.7
fluoro: NCSCF; NC[S] + [CH2]F; 317.8
carboxy: NCSCC(=O)O; NC[S] + [CH2]C(=O)O; 290.3
H: CSCN; [CH3] + NC[S]; 307.9
methyl: CCSCN; [CH2]C + NC[S]; 305.6
cyclopropyl: NCSCC1CC1; NC[S] + [CH2]C1CC1; 297.6
acetyl: CC(=O)CSCN; [CH2]C(C)=O + NC[S]; 288.9
isopropenyl: C=C(C)CSCN; [CH2]C(=C)C + NC[S]; 257.7
ethyl: CCCSCN; [CH2]CC + NC[S]; 307.6
methylsulfonyl: CS(=O)(=O)CSCN; [CH2]S(C)(=O)=O + NC[S]; 326.8
cyano: N#CCSCN; [CH2]C#N + NC[S]; 273.3
tert-butyl: CC(C)(C)CSCN; [CH2]C(C)(C)C + NC[S]; 309.9

Hydration of the carbonyl group with O:

substituent: molecule; product; reaction enthalpy (kJ/mol)
4-(trifluoromethyl)phenyl: CC(=O)Cc1ccc(C(F)(F)F)cc1; CC(O)(O)Cc1ccc(C(F)(F)F)cc1; -30.1
H: acetone, CC(C)=O; CC(C)(O)O; -22.9
chloro: CC(=O)CCl; CC(O)(O)CCl; -33.4
dimethylphosphino: CC(=O)CP(C)C; CP(C)CC(C)(O)O; -24.2
tert-butyl: CC(=O)CC(C)(C)C; CC(C)(C)CC(C)(O)O; -10.6
methyl: 2-butanone, CCC(C)=O; CCC(C)(O)O; -20.2
cyano: CC(=O)CC#N; CC(O)(O)CC#N; -32.1
4-aminophenyl: CC(=O)Cc1ccc(N)cc1; CC(O)(O)Cc1ccc(N)cc1; -28.9
nitro: CC(=O)C[N+](=O)[O-]; CC(O)(O)C[N+](=O)[O-]; -39.1
phenyl: (2-oxopropyl)benzene, CC(=O)Cc1ccccc1; CC(O)(O)Cc1ccccc1; -29.2
phenoxy: CC(=O)COc1ccccc1; CC(O)(O)COc1ccccc1; -29.0
propargyl: C#CCCC(C)=O; C#CCCC(C)(O)O; -25.3